Reaction energies (computed, isolated molecules, 298.15 K, machine-learned potential, ±3 kJ/mol):

reaction: heat of reaction (kJ/mol) | ΔG (kJ/mol) | log10 K
- CCC(=O)c1cccc(Br)c1 + ClCl ⇌ CCC(=O)c1cc(Br)ccc1Cl + Cl: -101.5 | -98.8 | 17.3
- CCC(=O)c1cccc(Br)c1 + ClCl ⇌ CCC(=O)c1cccc(Br)c1Cl + Cl: -94.4 | -92.4 | 16.2
- CC(=O)OC1CC(=O)N(C(F)(F)F)C1 + O ⇌ CC(=O)O + O=C1CC(O)CN1C(F)(F)F: 16.2 | 9.5 | -1.7
- CC(=O)OC1CC(=O)N(C(F)(F)F)C1 + C ⇌ CC + O=COC1CC(=O)N(C(F)(F)F)C1: 44.4 | 43.0 | -7.5